Reaction enthalpies from bond strengths, computed (gas phase, 298.15 K, bond dissociation enthalpies in kJ/mol, ±2 kJ/mol):

OC1NC1c1ccc(F)cc1 + O -> OO + Fc1ccc(C2CN2)cc1; broken O-C in OC1NC1c1ccc(F)cc1 437, O-H in O 496; formed O-O in OO 210, C-H in Fc1ccc(C2CN2)cc1 441; ΔH 933 - 651 = 282 kJ/mol